**Bond dissociation enthalpies of C=C(C)C=CCO, calculated (gas phase, 298.15 K, ±0.4 kcal/mol)**

bond: radicals formed | bond dissociation enthalpy (kcal/mol)
C-C: C=[C]C=CCO + [CH3] | 92.8
C-C: C=[C]C + [CH]=CCO | 114.0
C-C: [CH]=CC(=C)C + [CH2]O | 98.1
C-O: [CH2]C=CC(=C)C + [OH] | 74.9
C-H: [CH]=C(C)C=CCO + [H] | 112.7
C-H: [CH2]C(=C)C=CCO + [H] | 90.8
C-H: C=C(C)[C]=CCO + [H] | 103.7
C-H: C=C(C)C=[C]CO + [H] | 109.8
C-H: C=C(C)C=C[CH]O + [H] | 75.9
O-H: C=C(C)C=CC[O] + [H] | 105.7